Conformers (calculated, gas phase, atoms numbered as in the SMILES, hydrogens last, machine-learned potential, ±0.004 eV):

CS(=O)(=O)[C@@H]1CCO1:

conformer: shape | energy above the lowest (eV)
- 1: C1-S2-C5-C6 159° | 0.000
- 2: C1-S2-C5-C6 60° | 0.107
- 3: C1-S2-C5-C6 -76° | 0.170

16
CS(=O)(=O)[C@@H]1CCO1 conformer 1, 0.000 eV
C -1.1916 1.9587 0.5240
S 0.2152 0.9525 0.8647
O 0.3819 0.8237 2.2842
O 1.3030 1.4132 0.0501
C -0.2955 -0.6552 0.2456
C 0.9072 -1.5585 -0.0409
C 0.5673 -1.2827 -1.5120
O -0.6524 -0.5817 -1.1291
H -2.0332 1.6033 1.1118
H -0.9183 2.9686 0.8205
H -1.3953 1.9097 -0.5418
H -1.0962 -1.0187 0.8893
H 0.7496 -2.5845 0.2738
H 1.8668 -1.1930 0.3094
H 0.3368 -2.1456 -2.1311
H 1.2546 -0.6097 -2.0185

16
CS(=O)(=O)[C@@H]1CCO1 conformer 2, 0.107 eV
C 0.9733 1.3966 -0.8552
S 1.5412 -0.1957 -0.3434
O 2.6567 -0.0039 0.5332
O 1.6588 -1.0446 -1.4948
C 0.1777 -0.8420 0.6293
C -1.1627 -0.9929 -0.0930
C -1.6502 0.0713 0.8994
O -0.3464 0.1256 1.5382
H 0.7779 1.9963 0.0282
H 0.0904 1.2917 -1.4797
H 1.7918 1.8177 -1.4343
H 0.5966 -1.7213 1.1218
H -1.6141 -1.9728 0.0170
H -1.1580 -0.7128 -1.1418
H -2.4138 -0.2492 1.6040
H -1.9193 1.0361 0.4712

16
CS(=O)(=O)[C@@H]1CCO1 conformer 3, 0.170 eV
C 0.4875 -0.8691 2.0300
S -0.4237 0.4168 1.2284
O 0.4321 1.5616 1.0986
O -1.6974 0.5318 1.8714
C -0.6763 -0.2672 -0.4226
C 0.5708 -0.2113 -1.3117
C -0.1648 0.9477 -1.9983
O -1.3636 0.6873 -1.2161
H 0.6766 -0.5091 3.0388
H -0.1174 -1.7711 2.0624
H 1.4266 -1.0323 1.5083
H -1.2169 -1.2081 -0.3102
H 0.6951 -1.0947 -1.9300
H 1.5005 0.0449 -0.8141
H -0.3643 0.8395 -3.0612
H 0.2352 1.9334 -1.7738

FC(F)(F)[C@@H]1CC[C@@H]2OCN[C@H]2C1:

- 1: F1-C2-C5-C6 -59°; C2 on C5 axial; O9 on C8 equatorial; N11 on C12 equatorial | 0.000
- 2: F1-C2-C5-C6 -179°; C2 on C5 axial; O9 on C8 equatorial; N11 on C12 equatorial | 0.053
- 3: F1-C2-C5-C6 -61° | 0.116
- 4: F1-C2-C5-C6 59° | 0.161